# Reaction thermochemistry (computed, isolated molecules, 298.15 K, from a machine-learned potential, ±0.7 kcal/mol)

| reaction | type | heat of reaction (kcal/mol) |
| --- | --- | --- |
| Brc1ncc(-c2ccccc2)cn1 + chlorine, ClCl -> Clc1ccc(-c2cnc(Br)nc2)cc1 + hydrogen chloride, Cl | chlorination of the aromatic ring | -28.9 |
| Brc1ncc(-c2ccccc2)cn1 + hydrogen chloride, Cl -> Clc1ncc(-c2ccccc2)cn1 + hydrogen bromide, Br | exchange of bromine for chlorine | 0.2 |
| Brc1ncc(-c2ccccc2)cn1 + nitric acid, O[N+](=O)[O-] -> O=[N+]([O-])c1ccc(-c2cnc(Br)nc2)cc1 + water, O | nitration of the aromatic ring with nitric acid | -29.2 |
| Brc1ncc(-c2ccccc2)cn1 + chlorine, ClCl -> Clc1nc(Br)ncc1-c1ccccc1 + hydrogen chloride, Cl | chlorination of the aromatic ring | -28.8 |
| Brc1ncc(C2CC2)cn1 + hydrogen chloride, Cl -> Clc1ncc(C2CC2)cn1 + hydrogen bromide, Br | exchange of bromine for chlorine | 0.2 |
| Brc1ncc(C2CC2)cn1 + chlorine, ClCl -> Clc1nc(Br)ncc1C1CC1 + hydrogen chloride, Cl | chlorination of the aromatic ring | -30.2 |
| Brc1ncc(C2CC2)cn1 + chlorine, ClCl -> ClC1CC1c1cnc(Br)nc1 + hydrogen chloride, Cl | chlorination of a saturated carbon | -26.6 |
| Brc1ncc(C2CC2)cn1 + nitric acid, O[N+](=O)[O-] -> O=[N+]([O-])c1nc(Br)ncc1C1CC1 + water, O | nitration of the aromatic ring with nitric acid | -24.4 |
| Brc1ncc(Cc2ccccc2)cn1 + chlorine, ClCl -> Clc1cccc(Cc2cnc(Br)nc2)c1 + hydrogen chloride, Cl | chlorination of the aromatic ring | -29.1 |
| Brc1ncc(Cc2ccccc2)cn1 + nitric acid, O[N+](=O)[O-] -> O=[N+]([O-])c1ccc(Cc2cnc(Br)nc2)cc1 + water, O | nitration of the aromatic ring with nitric acid | -29.7 |
| Brc1ncc(Cc2ccccc2)cn1 + hydrogen chloride, Cl -> Clc1ncc(Cc2ccccc2)cn1 + hydrogen bromide, Br | exchange of bromine for chlorine | 0.2 |
| Brc1ncc(Cc2ccccc2)cn1 + chlorine, ClCl -> Clc1ccc(Cc2cnc(Br)nc2)cc1 + hydrogen chloride, Cl | chlorination of the aromatic ring | -29.0 |
| C#Cc1cnc(-c2ccccc2)nc1 + chlorine, ClCl -> C#Cc1cnc(-c2ccc(Cl)cc2)nc1 + hydrogen chloride, Cl | chlorination of the aromatic ring | -29.6 |
| C#Cc1cnc(-c2ccccc2)nc1 + chlorine, ClCl -> C#Cc1cnc(-c2cccc(Cl)c2)nc1 + hydrogen chloride, Cl | chlorination of the aromatic ring | -29.3 |
| C#Cc1cnc(-c2ccccc2)nc1 + methane, C -> acetylene, C#C + Cc1cnc(-c2ccccc2)nc1 | exchange of groups with methane | 7.2 |
| C#Cc1cnc(-c2ccccc2)nc1 + hydrogen, [H][H] -> C=Cc1cnc(-c2ccccc2)nc1 | hydrogenation of the C#C bond to C=C | -41.2 |
| C#Cc1cnc(Br)nc1 + hydrogen chloride, Cl -> C#Cc1cnc(Cl)nc1 + hydrogen bromide, Br | exchange of bromine for chlorine | 0.1 |
| C#Cc1cnc(Br)nc1 + hydrogen, [H][H] -> C=Cc1cnc(Br)nc1 | hydrogenation of the C#C bond to C=C | -41.6 |
| C#Cc1cnc(Br)nc1 + chlorine, ClCl -> C#Cc1cnc(Br)nc1Cl + hydrogen chloride, Cl | chlorination of the aromatic ring | -29.2 |
| C#Cc1cnc(Br)nc1 + methane, C -> acetylene, C#C + Cc1cnc(Br)nc1 | exchange of groups with methane | 6.4 |
| C#Cc1cnc(C#N)nc1 + hydrogen, [H][H] -> C=Cc1cnc(C#N)nc1 | hydrogenation of the C#C bond to C=C | -42.1 |
| C#Cc1cnc(C#N)nc1 + methane, C -> C#Cc1cnc(C)nc1 + hydrogen cyanide, C#N | exchange of groups with methane | -0.1 |
| C#Cc1cnc(C#N)nc1 + chlorine, ClCl -> C#Cc1cnc(C#N)nc1Cl + hydrogen chloride, Cl | chlorination of the aromatic ring | -28.8 |
| C#Cc1cnc(C#N)nc1 + methane, C -> acetylene, C#C + Cc1cnc(C#N)nc1 | exchange of groups with methane | 5.7 |
| C#Cc1cnc(C(=O)O)nc1 + methanol, CO -> C#Cc1cnc(C(=O)OC)nc1 + water, O | esterification with methanol | -3.2 |
| C#Cc1cnc(C(=O)O)nc1 + chlorine, ClCl -> C#Cc1cnc(C(=O)O)nc1Cl + hydrogen chloride, Cl | chlorination of the aromatic ring | -29.1 |
| C#Cc1cnc(C(=O)O)nc1 + methane, C -> acetylene, C#C + Cc1cnc(C(=O)O)nc1 | exchange of groups with methane | 5.8 |
| C#Cc1cnc(C(=O)O)nc1 -> C#Cc1cncnc1 + carbon dioxide, O=C=O | loss of carbon dioxide | -8.9 |
| C#Cc1cnc(C)nc1 + methane, C -> acetylene, C#C + Cc1cnc(C)nc1 | exchange of groups with methane | 7.2 |
| C#Cc1cnc(C)nc1 + nitric acid, O[N+](=O)[O-] -> C#Cc1cnc(C)nc1[N+](=O)[O-] + water, O | nitration of the aromatic ring with nitric acid | -23.6 |
| C#Cc1cnc(C)nc1 + hydrogen, [H][H] -> C=Cc1cnc(C)nc1 | hydrogenation of the C#C bond to C=C | -41.1 |
| C#Cc1cnc(C)nc1 + chlorine, ClCl -> C#Cc1cnc(C)nc1Cl + hydrogen chloride, Cl | chlorination of the aromatic ring | -30.0 |